One bond to hydrogen stretched or pressed, computed positions (Å) and forces (eV/Å, ±0.009). Atoms in the order of the SMILES, hydrogens last

molecule,bond,relaxed length (Å),length (Å),"force on H, away from its neighbour (eV/Å)",energy above the relaxed shape (eV)
CN(C)CN(C)/C=C\CO,C1–H12,1.102,0.969,5.986,0.347

## CN(C)CN(C)/C=C\CO

atom x y z Fx Fy Fz
C1 0.724 -2.278 -0.727 3.085 1.353 4.496
N2 -0.140 -2.043 0.417 -0.030 0.055 0.234
C3 -0.928 -3.224 0.713 -0.013 0.021 -0.038
C4 -1.006 -0.905 0.189 0.007 -0.022 -0.025
N5 -0.256 0.324 0.127 -0.015 0.008 -0.023
C6 0.343 0.749 1.375 0.029 0.004 0.005
C7 -0.495 1.189 -0.906 0.006 0.014 0.025
C8 -0.147 2.484 -1.085 -0.018 -0.009 -0.004
C9 0.624 3.391 -0.180 0.014 -0.019 -0.016
O10 2.030 3.099 -0.142 -0.021 0.011 0.020
H11 1.302 -1.381 -0.938 0.069 -0.002 0.100
H12 0.218 -2.513 -1.519 -3.156 -1.452 -4.875
H13 1.409 -3.093 -0.502 0.072 0.049 0.087
H14 -0.264 -4.057 0.933 0.007 -0.007 0.006
H15 -1.555 -3.043 1.585 0.002 -0.003 -0.003
H16 -1.578 -3.517 -0.127 -0.017 -0.016 0.019
H17 -1.730 -0.877 1.012 -0.005 -0.002 -0.007
H18 -1.570 -1.005 -0.751 -0.016 0.019 0.006
H19 0.637 -0.143 1.921 -0.003 -0.002 -0.003
H20 -0.360 1.325 1.985 -0.012 0.004 0.004
H21 1.228 1.350 1.181 -0.007 -0.006 0.001
H22 -1.034 0.718 -1.719 0.006 -0.002 -0.001
H23 -0.431 2.893 -2.046 0.002 0.002 0.001
H24 0.479 4.422 -0.509 0.002 0.013 -0.005
H25 0.292 3.333 0.852 0.000 -0.004 0.017
H26 2.279 2.831 -1.029 0.013 -0.006 -0.017